One bond to hydrogen stretched or pressed, computed positions (bohr) and forces (hartree/bohr, ±0.00018). Atoms in the order of the SMILES, hydrogens last

molecule                 bond    relaxed length (bohr)  length (bohr)  force on H, away from its neighbour (hartree/bohr)  energy above the relaxed shape (hartree)
C[Si](C)(C)CSSCc1ccncc1  C1–H15  2.061                  2.268          -0.0514                                             0.0059

C[Si](C)(C)CSSCc1ccncc1

31
positions, forces
C -2.758 2.460 4.788 0.0310 0.0168 0.0297
Si -1.741 -0.711 3.629 0.0015 0.0005 0.0012
C -1.311 -2.949 6.317 -0.0001 -0.0001 0.0001
C -4.094 -1.987 1.335 -0.0001 0.0006 -0.0003
C 1.386 -0.245 1.964 -0.0002 0.0000 -0.0001
S 2.582 -3.225 0.805 -0.0001 -0.0003 -0.0001
S 5.766 -2.328 -1.152 0.0002 0.0001 0.0002
C 4.587 -1.834 -4.362 0.0002 0.0002 -0.0001
C 2.660 0.224 -4.495 0.0000 -0.0003 -0.0002
C 0.098 -0.334 -4.659 -0.0006 0.0000 0.0000
C -1.644 1.636 -4.625 0.0007 0.0000 0.0001
N -1.010 4.068 -4.447 -0.0007 0.0001 -0.0002
C 1.460 4.590 -4.322 0.0010 0.0003 0.0003
C 3.341 2.763 -4.334 -0.0003 0.0001 -0.0001
H -1.255 3.321 6.252 -0.0342 -0.0193 -0.0331
H -4.578 2.342 5.748 0.0010 0.0008 0.0015
H -2.955 3.788 3.223 0.0012 0.0011 0.0009
H -0.654 -4.788 5.660 0.0000 -0.0001 -0.0001
H 0.073 -2.233 7.666 0.0001 0.0001 -0.0001
H -3.087 -3.233 7.325 -0.0001 0.0000 0.0000
H -4.395 -0.664 -0.217 0.0000 -0.0002 0.0001
H -5.910 -2.310 2.256 -0.0003 0.0000 0.0001
H -3.460 -3.776 0.533 0.0001 -0.0001 0.0000
H 2.765 0.576 3.257 0.0000 0.0001 0.0001
H 1.109 1.051 0.385 0.0001 0.0001 -0.0002
H 3.829 -3.613 -5.059 0.0000 0.0000 0.0000
H 6.278 -1.359 -5.444 -0.0002 0.0000 0.0001
H -0.543 -2.270 -4.779 0.0002 0.0001 0.0000
H -3.647 1.236 -4.739 -0.0003 -0.0001 -0.0001
H 1.951 6.572 -4.192 -0.0001 -0.0004 -0.0001
H 5.305 3.310 -4.185 0.0000 0.0000 0.0000